Conformers, computed (isolated molecules, atoms numbered as in the SMILES, hydrogens last, machine-learned potential, ±0.1 kcal/mol)

C[Si](C)(C)CC(=O)[C@@H]1CCCNC1:

conformer: shape, relative energy (kcal/mol)
1: C1-Si2-C5-C6 -67°; Si2-C5-C6-O7 81°; C5-C6-C8-C9 -82°; C6 on C8 equatorial, 0.00
2: C1-Si2-C5-C6 -64°; Si2-C5-C6-O7 83°; C5-C6-C8-C9 -89°; C6 on C8 equatorial, 0.85
3: C1-Si2-C5-C6 172°; Si2-C5-C6-O7 81°; C5-C6-C8-C9 -88°; C6 on C8 equatorial, 0.86
4: C1-Si2-C5-C6 -76°; Si2-C5-C6-O7 58°; C5-C6-C8-C9 -172°; C6 on C8 equatorial, 1.23

C[Si](C)(C)CC(=O)Nc1nnncc1Oc1nc(C(F)(F)F)ns1:

1: C1-Si2-C5-C6 -176°; Si2-C5-C6-O7 90°; C5-C6-N8-C9 -172°; C6-N8-C9-N10 151°; C13-C14-O15-C16 124°, 0.00
2: C1-Si2-C5-C6 -179°; Si2-C5-C6-O7 88°; C5-C6-N8-C9 173°; C6-N8-C9-N10 -148°; C13-C14-O15-C16 -136°, 0.15
3: C1-Si2-C5-C6 51°; Si2-C5-C6-O7 -94°; C5-C6-N8-C9 -174°; C6-N8-C9-N10 148°; C13-C14-O15-C16 137°, 0.18
4: C1-Si2-C5-C6 178°; Si2-C5-C6-O7 75°; C5-C6-N8-C9 -166°; C6-N8-C9-N10 137°; C13-C14-O15-C16 121°, 0.63

C[Si](C)(C)CC(=O)c1n[nH]c(NCSC2CCCCC2)n1:

1: C1-Si2-C5-C6 -66°; Si2-C5-C6-O7 87°; C5-C6-C8-N9 168°; N10-C11-N12-C13 34°; C11-N12-C13-S14 -72°; S14 on C15 equatorial, 0.00
2: C1-Si2-C5-C6 -66°; Si2-C5-C6-O7 87°; C5-C6-C8-N9 164°; N10-C11-N12-C13 -35°; C11-N12-C13-S14 72°; S14 on C15 equatorial, 0.11
3: C1-Si2-C5-C6 172°; Si2-C5-C6-O7 84°; C5-C6-C8-N9 -8°; N10-C11-N12-C13 -34°; C11-N12-C13-S14 72°; S14 on C15 axial, 0.28
4: C1-Si2-C5-C6 -65°; Si2-C5-C6-O7 89°; C5-C6-C8-N9 163°; N10-C11-N12-C13 -19°; C11-N12-C13-S14 -48°; S14 on C15 axial, 1.18
5: C1-Si2-C5-C6 51°; Si2-C5-C6-O7 84°; C5-C6-C8-N9 -10°; N10-C11-N12-C13 170°; C11-N12-C13-S14 -176°; S14 on C15 equatorial, 2.17

C[Si](C)(C)CC(=O)c1noc(CN)n1:

1: C1-Si2-C5-C6 -69°; Si2-C5-C6-O7 85°; C5-C6-C8-N9 -12°; O10-C11-C12-N13 -175°; C11-C12-N13-H28 -57°, 0.00
2: C1-Si2-C5-C6 50°; Si2-C5-C6-O7 84°; C5-C6-C8-N9 -14°; O10-C11-C12-N13 176°; C11-C12-N13-H28 -60°, 0.02
3: C1-Si2-C5-C6 56°; Si2-C5-C6-O7 88°; C5-C6-C8-N9 168°; O10-C11-C12-N13 -168°; C11-C12-N13-H28 -55°, 1.25
4: C1-Si2-C5-C6 171°; Si2-C5-C6-O7 86°; C5-C6-C8-N9 170°; O10-C11-C12-N13 78°; C11-C12-N13-H28 58°, 1.60

C[Si](C)(C)C[C@@H](C(=O)c1cnncn1)c1ccccc1:

1: C1-Si2-C5-C6 -46°; Si2-C5-C6-C7 179°; C5-C6-C7-O8 19°; C6-C7-C9-C10 -165°; C5-C6-C15-C16 120°, 0.00
2: C1-Si2-C5-C6 70°; Si2-C5-C6-C7 79°; C5-C6-C7-O8 26°; C6-C7-C9-C10 -167°; C5-C6-C15-C16 -61°, 0.64
3: C1-Si2-C5-C6 -164°; Si2-C5-C6-C7 173°; C5-C6-C7-O8 97°; C6-C7-C9-C10 174°; C5-C6-C15-C16 120°, 1.24

C[Si](C)(C)C[C@@H](O)Oc1cncc(N)c1:

1: C1-Si2-C5-C6 85°; Si2-C5-C6-O7 -180°; C5-C6-O7-H28 50°; C5-C6-O8-C9 162°; C6-O8-C9-C10 -166°, 0.00
2: C1-Si2-C5-C6 43°; Si2-C5-C6-O7 57°; C5-C6-O7-H28 54°; C5-C6-O8-C9 163°; C6-O8-C9-C10 -166°, 0.93
3: C1-Si2-C5-C6 44°; Si2-C5-C6-O7 -74°; C5-C6-O7-H28 51°; C5-C6-O8-C9 163°; C6-O8-C9-C10 15°, 1.26
4: C1-Si2-C5-C6 43°; Si2-C5-C6-O7 56°; C5-C6-O7-H28 56°; C5-C6-O8-C9 163°; C6-O8-C9-C10 13°, 1.33
5: C1-Si2-C5-C6 -39°; Si2-C5-C6-O7 -177°; C5-C6-O7-H28 -175°; C5-C6-O8-C9 170°; C6-O8-C9-C10 -8°, 1.49